# Calculated enthalpies of isomers of C10H7N7OS (gas phase, 298.15 K, ±0.8 kcal/mol)

{"isomer": "O=C(Nc1cnsc1)Nc1cc2nccnc2nn1", "relative_enthalpy_kcal_per_mol": 0.0}
{"isomer": "COc1ncnc2c(/C=N/c3ncsn3)nncc12", "relative_enthalpy_kcal_per_mol": 26.0}
{"isomer": "O=C(CCc1nnsn1)c1cnnc2ncncc12", "relative_enthalpy_kcal_per_mol": 33.9}